## Vibrations (calculated, gas phase, harmonic)

### N#CC[C@H]1CN1, C4H6N2

Frequencies (harmonic, cm-1): 76, 153, 348, 372, 373, 527, 812, 877, 895, 925, 967, 987, 1026, 1122, 1147, 1182, 1248, 1284, 1290, 1329, 1452, 1476, 1524, 2300, 3069, 3117, 3136, 3163, 3230, 3532
Zero-point energy: 257 kJ/mol
Entropy at 298.15 K (vibrations below 60 cm^-1 counted as 60): 323.5 J/(mol K)
Rotational constants (GHz): 11.654, 2.006, 1.842

### C[P@](CN[C@H](CNc1cccnc1)c1ncc[nH]1)[C@@H]1CCCS1, C16H24N5PS

Frequencies (harmonic, cm-1): 18, 23, 34, 41, 53, 55, 68, 78, 86, 104, 123, 144, 167, 190, 197, 225, 240, 254, 261, 267, 295, 319, 342, 381, 415, 430, 460, 481, 509, 511, 516, 590, 593, 625, 630, 656, 667, 683, 692, 711, 720, 746, 770, 780, 794, 807, 817, 834, 855, 868, 871, 894, 897, 915, 921, 924, 927, 933, 962, 980, 985, 989, 1026, 1036, 1048, 1061, 1062, 1092, 1099, 1115, 1122, 1137, 1141, 1163, 1177, 1181, 1203, 1209, 1223, 1245, 1253, 1263, 1282, 1287, 1296, 1302, 1320, 1323, 1339, 1345, 1358, 1366, 1375, 1402, 1411, 1458, 1469, 1472, 1477, 1481, 1483, 1488, 1495, 1503, 1505, 1505, 1522, 1555, 1590, 1617, 1641, 3009, 3011, 3027, 3033, 3039, 3045, 3054, 3073, 3074, 3096, 3104, 3117, 3125, 3132, 3147, 3171, 3177, 3180, 3204, 3262, 3288, 3485, 3594, 3660
Zero-point energy: 1035 kJ/mol
Entropy at 298.15 K (vibrations below 60 cm^-1 counted as 60): 673.1 J/(mol K)
Rotational constants (GHz): 0.282, 0.166, 0.116

### CS(=O)(=O)[C@H]1[C@@H]2CCN[C@@H]21, C6H11NO2S

Frequencies (harmonic, cm-1): 58, 111, 146, 209, 235, 272, 280, 318, 357, 395, 510, 530, 630, 651, 768, 810, 844, 863, 879, 898, 938, 962, 972, 985, 1002, 1029, 1044, 1094, 1132, 1169, 1175, 1213, 1214, 1238, 1245, 1308, 1334, 1350, 1361, 1373, 1423, 1453, 1462, 1463, 1498, 1538, 3006, 3061, 3066, 3102, 3116, 3166, 3174, 3181, 3199, 3217, 3548
Zero-point energy: 458 kJ/mol
Entropy at 298.15 K (vibrations below 60 cm^-1 counted as 60): 402.3 J/(mol K)
Rotational constants (GHz): 2.589, 0.757, 0.711

### CC(C)(C)C(=O)CCC(=O)Cc1ccccc1, C15H20O2

Frequencies (harmonic, cm-1): 10, 25, 34, 41, 55, 88, 102, 177, 194, 214, 232, 256, 273, 280, 298, 312, 332, 357, 370, 408, 410, 452, 470, 484, 555, 587, 613, 627, 645, 708, 732, 750, 788, 820, 848, 858, 888, 928, 955, 960, 967, 968, 986, 987, 1006, 1011, 1019, 1046, 1051, 1066, 1097, 1107, 1127, 1173, 1191, 1203, 1222, 1239, 1243, 1256, 1269, 1301, 1307, 1336, 1367, 1385, 1401, 1404, 1409, 1431, 1445, 1456, 1470, 1484, 1487, 1489, 1491, 1506, 1512, 1524, 1534, 1632, 1654, 1757, 1766, 3031, 3036, 3039, 3041, 3044, 3051, 3098, 3105, 3105, 3112, 3114, 3116, 3118, 3127, 3136, 3170, 3180, 3187, 3198, 3208
Zero-point energy: 832 kJ/mol
Entropy at 298.15 K (vibrations below 60 cm^-1 counted as 60): 561.9 J/(mol K)
Rotational constants (GHz): 0.946, 0.248, 0.224

### C#CCO[SiH3], C3H6OSi

Frequencies (harmonic, cm-1): 48, 123, 172, 243, 305, 549, 645, 683, 724, 746, 774, 940, 960, 981, 991, 1032, 1148, 1295, 1403, 1507, 2176, 2238, 2264, 2290, 3032, 3102, 3464
Zero-point energy: 202 kJ/mol
Entropy at 298.15 K (vibrations below 60 cm^-1 counted as 60): 340.9 J/(mol K)
Rotational constants (GHz): 8.273, 2.463, 2.013

### c1ccc(/N=N/c2cnccn2)cc1, C10H8N4

Frequencies (harmonic, cm-1): 26, 62, 76, 102, 206, 235, 288, 337, 415, 422, 476, 531, 565, 578, 622, 627, 699, 712, 767, 786, 852, 859, 870, 933, 951, 963, 993, 997, 1013, 1018, 1029, 1041, 1076, 1097, 1171, 1174, 1193, 1208, 1224, 1267, 1320, 1340, 1346, 1427, 1486, 1502, 1515, 1534, 1585, 1615, 1637, 1645, 3182, 3186, 3196, 3200, 3203, 3213, 3215, 3222
Zero-point energy: 437 kJ/mol
Entropy at 298.15 K (vibrations below 60 cm^-1 counted as 60): 434.8 J/(mol K)
Rotational constants (GHz): 2.810, 0.299, 0.273